Calculated conformers (isolated molecules, atoms numbered as in the SMILES, hydrogens last, from a machine-learned potential, ±0.1 kcal/mol)

**C#C[C@@H]1CCC[C@@H](C(F)F)[C@H]1Cl**

conformer: shape, ΔE (kcal/mol)
1: C6-C7-C8-F9 -62°; C2 on C3 axial; C8 on C7 equatorial; Cl12 on C11 axial, 0.00
2: C6-C7-C8-F9 44°; C2 on C3 axial; C8 on C7 equatorial; Cl12 on C11 axial, 2.52
3: C6-C7-C8-F9 63°; C2 on C3 equatorial; C8 on C7 axial; Cl12 on C11 equatorial, 3.47
4: C6-C7-C8-F9 -177°, 6.09
5: C6-C7-C8-F9 -156°; C2 on C3 equatorial; C8 on C7 axial; Cl12 on C11 equatorial, 7.09

**C#C[C@@H]1CCC[C@H](C(F)F)[C@@H]1Cl**

1: C6-C7-C8-F9 179°; C2 on C3 equatorial; C8 on C7 equatorial; Cl12 on C11 axial, 0.00
2: C6-C7-C8-F9 -42°; C2 on C3 equatorial; C8 on C7 equatorial; Cl12 on C11 axial, 2.79
3: C6-C7-C8-F9 171°; C2 on C3 axial; C8 on C7 axial; Cl12 on C11 equatorial, 5.44
4: C6-C7-C8-F9 176°, 7.22

**C#C[C@@H]1CCC[C@H](C(F)F)[C@H]1Cl**

1: C6-C7-C8-F9 57°; C2 on C3 equatorial; C8 on C7 equatorial; Cl12 on C11 equatorial, 0.00
2: C6-C7-C8-F9 179°; C2 on C3 axial; C8 on C7 axial; Cl12 on C11 axial, 1.67
3: C6-C7-C8-F9 -78°; C2 on C3 equatorial; C8 on C7 equatorial; Cl12 on C11 equatorial, 3.67
4: C6-C7-C8-F9 61°, 5.10
5: C6-C7-C8-F9 -56°; C2 on C3 axial; C8 on C7 axial; Cl12 on C11 axial, 5.42